Vibrations (computed, isolated molecules, harmonic)

**CC(=O)CN(OC(F)(F)F)C(=O)O, C5H6F3NO4**

Frequencies (harmonic, cm-1): 38, 54, 69, 92, 93, 105, 122, 197, 253, 301, 333, 392, 434, 452, 478, 537, 543, 567, 626, 636, 679, 719, 783, 826, 833, 856, 924, 984, 1040, 1130, 1168, 1206, 1225, 1232, 1278, 1308, 1323, 1388, 1406, 1442, 1473, 1476, 1486, 1792, 1817, 3045, 3088, 3115, 3142, 3169, 3803
Zero-point energy: 79.3 kcal/mol
Entropy at 298.15 K (vibrations below 60 cm^-1 counted as 60): 477.8 J/(mol K)
Rotational constants (GHz): 1.146, 0.608, 0.478

**CC(=O)N(C(=O)O)[N+](=O)[O-], C3H4N2O5**

Frequencies (harmonic, cm-1): 25, 82, 94, 122, 151, 200, 246, 397, 418, 462, 560, 585, 607, 715, 752, 758, 840, 843, 963, 1068, 1075, 1104, 1224, 1293, 1370, 1419, 1480, 1491, 1493, 1680, 1744, 1890, 3064, 3140, 3188, 3353
Zero-point energy: 57.0 kcal/mol
Entropy at 298.15 K (vibrations below 60 cm^-1 counted as 60): 407.4 J/(mol K)
Rotational constants (GHz): 1.646, 1.566, 0.916

**CC(=O)N(C(=O)O)[Si](C)(C)C, C6H13NO3Si**

Frequencies (harmonic, cm-1): 33, 62, 87, 104, 131, 162, 180, 196, 204, 223, 252, 262, 288, 306, 314, 418, 442, 487, 597, 627, 647, 690, 699, 714, 737, 780, 786, 811, 864, 872, 883, 926, 960, 1062, 1066, 1076, 1248, 1292, 1297, 1304, 1349, 1415, 1454, 1459, 1462, 1466, 1472, 1477, 1493, 1500, 1524, 1690, 1823, 3030, 3032, 3034, 3073, 3102, 3106, 3108, 3144, 3145, 3158, 3159, 3175, 3210
Zero-point energy: 120.3 kcal/mol
Entropy at 298.15 K (vibrations below 60 cm^-1 counted as 60): 486.0 J/(mol K)
Rotational constants (GHz): 1.196, 0.893, 0.623